Geometry (computed, isolated molecules, Å, at the energy minimum):

15
C4H7FO2S
H -1.6650 -0.5780 -0.5264
H -1.0552 -1.9579 1.3245
H -0.0952 2.8723 0.5601
O 1.0941 1.3706 -1.6171
C 0.3612 -1.0970 -0.0185
O 1.6658 -0.9624 -0.3453
H 1.7549 -0.1674 -0.9050
C -0.6524 -0.4649 -0.9111
H -0.6015 -0.8756 -1.9208
H -1.3498 1.6668 0.9509
H 0.3855 1.2386 1.1081
C -0.0257 -1.7911 1.0537
F 0.8631 -2.3788 1.8641
C -0.3485 1.8157 0.5499
S -0.3312 1.3090 -1.1672
SMILES: C[S@@](=O)C/C(O)=C/F

20
C8H10FN
H 1.9383 3.2684 -1.5443
H 1.3430 3.8344 -0.1013
C -1.2477 -1.7944 0.0945
C 0.9794 0.8776 -1.4259
C -0.5430 0.4955 0.8596
H 0.2825 -1.0537 -2.0250
H -1.2106 -3.5875 1.2775
C 0.9424 1.8772 -0.4545
C -0.6160 -2.6867 1.1387
H -1.1464 0.3582 1.7468
F -2.5549 -1.5174 0.5117
H -0.5459 -2.1555 2.0865
C 0.1685 1.6725 0.6915
C 0.2536 -0.2948 -1.2532
C -0.5098 -0.5053 -0.1110
H 1.5711 1.0222 -2.3205
H 0.3886 -2.9670 0.8258
H -1.3340 -2.3212 -0.8574
N 1.7092 3.0362 -0.5924
H 0.1316 2.4412 1.4528
SMILES: C[C@@H](F)c1ccc(N)cc1